# Calculated deprotonation enthalpies (gas phase, 298.15 K, ±1.9 kJ/mol)

## CC(C)(C)C1CN1

ion formed	atom	deprotonation enthalpy (kJ/mol)
CC(C)(C)C1C[N-]1	N	1615.5

## C=CSC(C=C)CN

ion formed	atom	deprotonation enthalpy (kJ/mol)
C=CSC(C=C)C[NH-]	N	1620.4

## CP(C)C(Cl)CO

ion formed	atom	deprotonation enthalpy (kJ/mol)
CP(C)C(Cl)C[O-]	O	1519.5

## NCOC(=O)C(N)N

ion formed	atom	deprotonation enthalpy (kJ/mol)
NCOC(=O)[C-](N)N	C	1546.6
[NH-]C(N)C(=O)OCN	N	1581.1